**Calculated conformers (gas phase, atoms numbered as in the SMILES, hydrogens last, machine-learned potential, ±0.1 kcal/mol)**

**C=C(CO)CO/C=C/CC#N**

{"conformer": "1", "shape": "C1-C2-C3-O4 -104°; C2-C3-O4-H16 -51°; C1-C2-C5-O6 129°; C2-C5-O6-C7 178°; C5-O6-C7-C8 0°", "delta_e_kcal_per_mol": 0.00}
{"conformer": "2", "shape": "C1-C2-C3-O4 -118°; C2-C3-O4-H16 63°; C1-C2-C5-O6 2°; C2-C5-O6-C7 -179°; C5-O6-C7-C8 -2°", "delta_e_kcal_per_mol": 0.01}
{"conformer": "3", "shape": "C1-C2-C3-O4 109°; C2-C3-O4-H16 -67°; C1-C2-C5-O6 -12°; C2-C5-O6-C7 -81°; C5-O6-C7-C8 2°", "delta_e_kcal_per_mol": 0.26}
{"conformer": "4", "shape": "C1-C2-C3-O4 6°; C2-C3-O4-H16 64°; C1-C2-C5-O6 125°; C2-C5-O6-C7 179°; C5-O6-C7-C8 -1°", "delta_e_kcal_per_mol": 0.47}
{"conformer": "5", "shape": "C1-C2-C3-O4 -122°; C2-C3-O4-H16 64°; C1-C2-C5-O6 -5°; C2-C5-O6-C7 -80°; C5-O6-C7-C8 5°", "delta_e_kcal_per_mol": 0.64}

**C=C(CO)CO/C=C\CC#N**

{"conformer": "1", "shape": "C1-C2-C3-O4 -133°; C2-C3-O4-H16 -121°; C1-C2-C5-O6 -131°; C2-C5-O6-C7 63°; C5-O6-C7-C8 -164°; hydrogen bond O4-H···N11 2.10 Å", "delta_e_kcal_per_mol": 0.00}
{"conformer": "2", "shape": "C1-C2-C3-O4 115°; C2-C3-O4-H16 -65°; C1-C2-C5-O6 -6°; C2-C5-O6-C7 -80°; C5-O6-C7-C8 164°", "delta_e_kcal_per_mol": 3.10}
{"conformer": "3", "shape": "C1-C2-C3-O4 -120°; C2-C3-O4-H16 62°; C1-C2-C5-O6 -1°; C2-C5-O6-C7 -79°; C5-O6-C7-C8 167°", "delta_e_kcal_per_mol": 3.20}
{"conformer": "4", "shape": "C1-C2-C3-O4 118°; C2-C3-O4-H16 -64°; C1-C2-C5-O6 -2°; C2-C5-O6-C7 -174°; C5-O6-C7-C8 -167°", "delta_e_kcal_per_mol": 3.95}